## Calculated oxidation of the sulfur atom with hydrogen peroxide with OO by substituent (gas phase, 298.15 K, ±0.7 kcal/mol)

substituent: molecule, product, reaction enthalpy (kcal/mol)
- isopropyl: CC(C)CSCCc1ccccc1, CC(C)CS(=O)CCc1ccccc1 + O, -52.4
- ethynyl: C#CCSCCc1ccccc1, C#CCS(=O)CCc1ccccc1 + O, -51.9
- tert-butyl: CC(C)(C)CSCCc1ccccc1, CC(C)(C)CS(=O)CCc1ccccc1 + O, -51.8
- vinyl: C=CCSCCc1ccccc1, C=CCS(=O)CCc1ccccc1 + O, -50.4
- nitro: O=[N+]([O-])CSCCc1ccccc1, O=[N+]([O-])CS(=O)CCc1ccccc1 + O, -47.1